**Calculated conformers (isolated molecules, atoms numbered as in the SMILES, hydrogens last, from a machine-learned potential, ±0.4 kJ/mol)**

CO[C@@H](O)C(=O)OCC=O:

{"conformer": "1", "shape": "C1-O2-C3-O4 66°; O2-C3-O4-H15 87°; O2-C3-C5-O6 -103°; C3-C5-O7-C8 179°; C5-O7-C8-C9 -76°; hydrogen bond O4-H···O6 2.17 Å", "delta_e_kj_per_mol": 0.0}
{"conformer": "2", "shape": "C1-O2-C3-O4 68°; O2-C3-O4-H15 82°; O2-C3-C5-O6 -99°; C3-C5-O7-C8 -176°; C5-O7-C8-C9 -71°", "delta_e_kj_per_mol": 1.2}
{"conformer": "3", "shape": "C1-O2-C3-O4 70°; O2-C3-O4-H15 67°; O2-C3-C5-O6 99°; C3-C5-O7-C8 178°; C5-O7-C8-C9 -70°", "delta_e_kj_per_mol": 6.7}
{"conformer": "4", "shape": "C1-O2-C3-O4 68°; O2-C3-O4-H15 81°; O2-C3-C5-O6 -98°; C3-C5-O7-C8 -176°; C5-O7-C8-C9 -173°", "delta_e_kj_per_mol": 7.0}
{"conformer": "5", "shape": "C1-O2-C3-O4 69°; O2-C3-O4-H15 71°; O2-C3-C5-O6 104°; C3-C5-O7-C8 -177°; C5-O7-C8-C9 77°", "delta_e_kj_per_mol": 7.1}

C[S@@](=O)[C@@H]1CN1c1ccc([N+](=O)[O-])cc1:

{"conformer": "1", "shape": "C1-S2-C4-C5 145°; C5-N6-C7-C8 126°; C9-C10-N11-O12 -179°", "delta_e_kj_per_mol": 0.0}
{"conformer": "2", "shape": "C1-S2-C4-C5 167°; C5-N6-C7-C8 35°; C9-C10-N11-O12 -179°", "delta_e_kj_per_mol": 12.1}
{"conformer": "3", "shape": "C1-S2-C4-C5 143°; C5-N6-C7-C8 37°; C9-C10-N11-O12 179°", "delta_e_kj_per_mol": 13.7}
{"conformer": "4", "shape": "C1-S2-C4-C5 -101°; C5-N6-C7-C8 26°; C9-C10-N11-O12 -1°", "delta_e_kj_per_mol": 15.8}